**Electron affinities of radicals (calculated, gas phase, 298.15 K, machine-learned potential, ±0.6 kcal/mol)**

{"radical": "[S]c1cocc1Cc1ccccc1", "anion": "[S-]c1cocc1Cc1ccccc1", "electron_affinity_kcal_per_mol": 53.5}